Computed geometry (gas phase, Å, at the energy minimum)

**CN(C)CCCCN, C6H16N2**

24
CN(C)CCCCN
C -1.38 -0.23 1.98
N -0.78 0.63 0.97
C -0.91 2.02 1.38
C 0.63 0.31 0.77
C 0.86 -1.07 0.18
C 0.03 -1.34 -1.08
C 0.21 -0.31 -2.17
N 1.62 -0.17 -2.54
H -2.42 0.06 2.13
H -1.35 -1.27 1.65
H -0.86 -0.15 2.95
H -0.40 2.23 2.33
H -0.49 2.67 0.61
H -1.96 2.27 1.50
H 1.19 0.40 1.72
H 1.04 1.06 0.09
H 1.92 -1.15 -0.06
H 0.65 -1.84 0.92
H 0.30 -2.33 -1.47
H -1.03 -1.38 -0.82
H -0.14 0.66 -1.81
H -0.43 -0.57 -3.02
H 1.74 0.54 -3.24
H 1.96 -1.04 -2.95

Rotational constants (GHz): 3.432, 1.090, 0.990

**CN(C)CCCCO, C6H15NO**

23
CN(C)CCCCO
C -0.16 -2.24 -0.95
N 0.15 -1.06 -0.16
C 0.96 -1.44 0.99
C -1.10 -0.40 0.24
C -0.92 0.98 0.86
C -0.48 2.10 -0.09
C 0.96 2.06 -0.56
O 1.22 1.09 -1.55
H -0.75 -2.98 -0.38
H 0.77 -2.72 -1.27
H -0.72 -1.96 -1.84
H 0.42 -2.12 1.66
H 1.86 -1.93 0.64
H 1.25 -0.55 1.55
H -1.72 -0.31 -0.65
H -1.64 -1.05 0.95
H -1.90 1.25 1.27
H -0.24 0.94 1.71
H -0.63 3.05 0.43
H -1.13 2.12 -0.97
H 1.62 1.92 0.31
H 1.22 3.02 -1.01
H 0.95 0.23 -1.17

Rotational constants (GHz): 2.734, 1.415, 1.195